Conformers of C#CC[C@@H]1C=CCC[C@@H]1N(C)C (calculated, isolated molecules, atoms numbered as in the SMILES, hydrogens last, from a machine-learned potential, ±0.004 eV)

conformer: shape, relative energy (eV)
1: C2-C3-C4-C5 -64°; C8-C9-N10-C11 55°, 0.000
2: C2-C3-C4-C5 56°; C8-C9-N10-C11 170°, 0.074
3: C2-C3-C4-C5 -59°; C8-C9-N10-C11 -31°, 0.099
4: C2-C3-C4-C5 57°; C8-C9-N10-C11 -34°, 0.101